# Calculated geometry and vibrations (gas phase, Å, at the energy minimum)

## COC[C@@H](C)[C@@]1(N)c2cccc(CO)c2NC[C@H]1/C=N/O, C15H23N3O3

44
COC[C@@H](C)[C@@]1(N)c2cccc(CO)c2NC[C@H]1/C=N/O C15H23N3O3
C 0.059 -3.689 0.334
H -4.752 1.093 -1.246
H -2.841 1.227 0.189
C 0.977 -2.911 -0.357
C 2.148 0.635 -0.526
C -0.766 2.685 -0.695
H 2.086 4.342 3.336
H 3.455 -3.531 -0.026
H 1.830 1.307 -1.329
C 1.968 -3.547 -1.285
H -1.668 -1.253 1.916
C -0.071 0.603 0.695
H 0.090 -4.765 0.210
C 0.955 -1.508 -0.206
H 0.214 3.052 -0.990
N 1.887 -0.748 -0.895
H 1.854 -3.156 -2.296
H -1.055 3.190 0.229
H 1.803 -4.626 -1.318
C -4.117 0.581 -1.976
C -0.028 -0.913 0.602
C -0.926 -1.726 1.289
C -2.258 0.705 -0.578
C 1.437 1.022 0.762
N 1.770 2.822 2.302
C 1.707 2.457 1.082
H -0.336 0.721 -1.432
H 2.714 -1.274 -1.131
H -4.452 0.831 -2.979
N -0.803 0.995 1.895
H -2.333 -0.369 -0.385
H -0.754 2.000 2.007
C -0.806 1.165 -0.551
O 2.033 4.199 2.388
C -0.891 -3.109 1.167
H -4.213 -0.499 -1.823
H 1.870 3.188 0.295
H -1.599 -3.723 1.705
H -0.339 0.609 2.710
H 1.849 0.434 1.587
H 3.224 0.771 -0.405
O -2.777 0.992 -1.864
O 3.330 -3.262 -0.939
H -1.472 2.981 -1.468

Vibrational wavenumbers, cm⁻¹: 33, 36, 50, 64, 82, 91, 105, 126, 133, 143, 167, 211, 218, 235, 238, 246, 255, 285, 286, 302, 316, 323, 343, 358, 370, 399, 406, 412, 440, 471, 504, 511, 554, 566, 571, 600, 628, 652, 713, 739, 767, 797, 835, 851, 889, 923, 938, 943, 949, 959, 967, 978, 989, 1004, 1005, 1031, 1050, 1082, 1088, 1107, 1131, 1144, 1158, 1163, 1174, 1180, 1195, 1198, 1214, 1228, 1236, 1267, 1278, 1282, 1291, 1300, 1309, 1320, 1339, 1348, 1362, 1370, 1396, 1407, 1410, 1418, 1428, 1449, 1480, 1480, 1497, 1499, 1508, 1513, 1514, 1524, 1528, 1529, 1558, 1648, 1649, 1658, 1688, 2990, 3003, 3013, 3039, 3040, 3040, 3044, 3046, 3059, 3067, 3091, 3116, 3124, 3134, 3139, 3168, 3194, 3209, 3486, 3567, 3581, 3828, 3842
Zero-point energy: 989 kJ/mol
Entropy at 298.15 K (vibrations below 60 cm^-1 counted as 60): 631.2 J/(mol K)
Rotational constants (GHz): 0.339, 0.252, 0.181

## COC[C@@H](C)[C@@]1(N)c2cccc(CO)c2NC[C@H]1/C=N\O, C15H23N3O3

44
COC[C@@H](C)[C@@]1(N)c2cccc(CO)c2NC[C@H]1/C=N\O C15H23N3O3
H -0.145 3.281 3.608
O 1.345 -2.588 -2.939
H 1.206 1.751 -1.819
H -1.020 -1.097 2.845
C -0.343 -1.075 0.802
N -0.384 0.820 2.369
C -0.239 -0.619 2.257
H -1.347 -1.062 -2.129
C 0.784 2.106 -0.889
C -1.754 -0.858 0.346
C 1.564 -3.967 -3.113
H 1.602 -0.324 -1.972
H -0.880 4.652 2.769
C 0.722 -0.793 -1.518
C 0.033 3.929 0.468
H -0.129 4.989 0.619
H 1.758 -2.604 -0.916
H -0.110 -2.137 0.773
C 0.697 -0.312 -0.046
H -0.245 -0.627 -3.422
C -0.818 3.562 2.797
C -0.298 3.050 1.488
H 0.720 -0.948 2.664
C 0.970 -2.294 -1.607
H 2.363 -4.327 -2.456
C 0.588 3.468 -0.722
H -1.113 1.158 2.976
H -3.106 -3.397 1.080
N 2.026 -0.652 0.515
H -0.787 0.604 -2.277
H -2.694 3.169 2.447
H 2.166 -0.147 1.382
O -2.297 -2.881 1.075
C -0.092 1.663 1.313
C -0.491 -0.438 -2.379
H 0.857 4.159 -1.507
C 0.437 1.183 0.099
H 1.855 -4.124 -4.148
O -2.081 2.999 3.166
H 0.656 -4.541 -2.903
H -2.043 0.087 -0.096
H 0.054 -2.845 -1.355
N -2.722 -1.680 0.473
H 2.735 -0.293 -0.117

Vibrational wavenumbers, cm⁻¹: 21, 34, 58, 67, 78, 91, 115, 134, 149, 183, 196, 201, 208, 231, 234, 249, 254, 257, 281, 296, 321, 343, 359, 367, 403, 408, 416, 448, 476, 506, 522, 536, 552, 574, 594, 606, 631, 661, 727, 762, 772, 801, 834, 858, 898, 909, 925, 927, 937, 948, 954, 970, 979, 983, 1000, 1023, 1038, 1074, 1086, 1108, 1124, 1135, 1160, 1163, 1175, 1179, 1189, 1199, 1202, 1232, 1236, 1269, 1273, 1290, 1292, 1302, 1311, 1328, 1341, 1344, 1350, 1374, 1380, 1400, 1402, 1414, 1419, 1430, 1474, 1481, 1499, 1505, 1508, 1510, 1515, 1520, 1530, 1540, 1551, 1639, 1649, 1665, 1705, 2973, 2992, 3016, 3034, 3039, 3046, 3052, 3056, 3090, 3106, 3117, 3126, 3136, 3137, 3169, 3178, 3188, 3207, 3478, 3558, 3593, 3828, 3845
Zero-point energy: 991 kJ/mol
Entropy at 298.15 K (vibrations below 60 cm^-1 counted as 60): 623.3 J/(mol K)
Rotational constants (GHz): 0.494, 0.218, 0.176

## COC[C@@H](C)[C@@H]1[C@H](CC(=O)[C@@H]2CCCNC2)SC[C@@H]1C(C)C, C18H33NO2S

55
COC[C@@H](C)[C@@H]1[C@H](CC(=O)[C@@H]2CCCNC2)SC[C@@H]1C(C)C C18H33NO2S
C -1.709 -1.004 0.094
N -1.712 -4.781 0.007
C 0.460 1.440 0.305
H 2.733 3.197 0.397
H 1.812 5.483 0.581
C -1.716 -2.403 -0.475
C -1.734 -3.456 0.619
H 2.138 -0.533 1.936
H 2.727 0.940 -2.371
C -2.916 -2.595 -1.415
H -2.088 -4.204 -2.580
O -1.923 -0.778 1.265
H 2.956 -1.879 1.111
H -0.311 4.723 -0.171
H -2.621 -3.297 1.248
C 0.118 3.784 -0.514
H -0.799 -2.529 -1.058
C 1.990 3.389 1.178
C -2.912 -5.017 -0.785
H 0.921 4.014 -1.213
H -3.835 -2.388 -0.856
C 1.895 1.464 -1.897
H 1.559 -2.190 2.169
H -1.624 1.580 0.617
C 1.986 -1.499 1.448
H -3.830 -4.901 -0.187
H 2.167 2.516 -1.842
H -0.090 3.109 1.491
C 1.632 0.862 -0.517
H -1.637 -5.483 0.730
H 3.357 2.968 2.804
C 1.580 -0.661 -0.716
H -2.887 -6.039 -1.162
H 2.457 1.554 2.267
H 1.228 5.133 2.209
H -0.905 -0.187 -1.748
O 1.083 -1.411 0.370
C -2.953 -4.028 -1.938
C 0.617 2.937 0.670
H -3.852 -4.187 -2.535
H 0.438 0.868 1.236
H 1.023 1.378 -2.543
H -2.502 0.350 -1.305
C -0.977 1.392 -0.240
S -1.160 2.816 -1.369
H 2.592 -1.005 -0.970
C 2.389 2.627 2.437
H 2.519 1.061 0.091
H 1.653 2.793 3.226
C 1.997 4.887 1.473
H 2.960 5.190 1.883
H 0.941 -0.907 -1.562
C -1.507 0.132 -0.899
H -2.875 -1.888 -2.244
H -0.854 -3.337 1.250

Vibrational wavenumbers, cm⁻¹: 26, 33, 41, 58, 72, 86, 92, 105, 112, 129, 140, 145, 153, 173, 210, 212, 222, 226, 242, 252, 254, 279, 303, 311, 316, 327, 364, 382, 399, 410, 430, 445, 450, 476, 501, 528, 530, 568, 636, 657, 679, 747, 778, 790, 803, 837, 841, 869, 891, 893, 905, 910, 919, 931, 941, 955, 959, 972, 976, 985, 1008, 1014, 1029, 1073, 1078, 1087, 1103, 1108, 1119, 1133, 1149, 1156, 1163, 1168, 1177, 1181, 1183, 1190, 1199, 1207, 1229, 1230, 1234, 1248, 1257, 1276, 1298, 1299, 1307, 1308, 1325, 1333, 1334, 1343, 1349, 1364, 1369, 1380, 1381, 1390, 1396, 1404, 1407, 1415, 1421, 1425, 1431, 1434, 1465, 1479, 1482, 1486, 1492, 1493, 1494, 1496, 1500, 1501, 1502, 1511, 1512, 1513, 1518, 1520, 1526, 1761, 2931, 2966, 2984, 2992, 3001, 3015, 3018, 3019, 3026, 3028, 3033, 3036, 3038, 3043, 3048, 3063, 3065, 3066, 3076, 3083, 3091, 3091, 3098, 3098, 3104, 3108, 3115, 3118, 3120, 3125, 3136, 3140, 3535
Zero-point energy: 1302 kJ/mol
Entropy at 298.15 K (vibrations below 60 cm^-1 counted as 60): 682.4 J/(mol K)
Rotational constants (GHz): 0.494, 0.144, 0.129